## Conformers of CP(C)C[P@@](C)c1ccc(OC(=O)c2conn2)cc1, computed (gas phase, atoms numbered as in the SMILES, hydrogens last, machine-learned potential, ±0.4 kJ/mol)

| conformer | shape | energy above the lowest (kJ/mol) |
| --- | --- | --- |
| 1 | C1-P2-C4-P5 176°; P2-C4-P5-C6 76°; C4-P5-C7-C8 127°; C9-C10-O11-C12 -120°; C10-O11-C12-O13 0° | 0.00 |
| 2 | C1-P2-C4-P5 97°; P2-C4-P5-C6 -167°; C4-P5-C7-C8 107°; C9-C10-O11-C12 -114°; C10-O11-C12-O13 0° | 0.33 |
| 3 | C1-P2-C4-P5 75°; P2-C4-P5-C6 75°; C4-P5-C7-C8 127°; C9-C10-O11-C12 103°; C10-O11-C12-O13 0° | 0.72 |
| 4 | C1-P2-C4-P5 175°; P2-C4-P5-C6 73°; C4-P5-C7-C8 -84°; C9-C10-O11-C12 127°; C10-O11-C12-O13 0° | 0.99 |
| 5 | C1-P2-C4-P5 -76°; P2-C4-P5-C6 -176°; C4-P5-C7-C8 121°; C9-C10-O11-C12 119°; C10-O11-C12-O13 -1° | 1.89 |